# Geometry and vibrations of C[C@@H](CCO)[C@@H]1CC[C@@]2(F)CC[C@H](O)N[C@H]12, C12H22FNO2 (calculated, isolated molecules, Å, at the energy minimum)

Vibrational wavenumbers, cm⁻¹: 62, 82, 106, 121, 126, 161, 179, 203, 233, 242, 249, 261, 285, 306, 326, 346, 368, 392, 406, 417, 463, 504, 510, 523, 554, 605, 657, 687, 752, 792, 833, 849, 870, 881, 895, 946, 960, 977, 987, 1004, 1007, 1016, 1040, 1041, 1080, 1098, 1103, 1116, 1131, 1139, 1170, 1183, 1188, 1201, 1211, 1231, 1236, 1250, 1264, 1287, 1300, 1316, 1321, 1327, 1335, 1342, 1355, 1356, 1374, 1387, 1390, 1405, 1410, 1425, 1430, 1438, 1453, 1480, 1482, 1487, 1490, 1496, 1507, 1510, 1516, 1527, 2906, 2963, 2976, 3002, 3033, 3039, 3042, 3053, 3055, 3055, 3066, 3073, 3087, 3095, 3108, 3111, 3114, 3122, 3142, 3505, 3802, 3857
Zero-point energy: 892.3 kJ/mol
Entropy at 298.15 K (vibrations below 60 cm^-1 counted as 60): 515.1 J/(mol K)
Rotational constants (GHz): 0.663, 0.482, 0.359

38
C[C@@H](CCO)[C@@H]1CC[C@@]2(F)CC[C@H](O)N[C@H]12 C12H22FNO2
C 0.780 -0.591 0.856
C -1.831 1.710 -0.771
H 2.106 2.902 1.527
H 2.360 -1.656 -2.098
C 1.482 -1.502 -1.468
H 1.231 -0.029 1.674
C -2.967 -0.313 0.236
H 0.727 -2.176 2.386
H 2.642 -1.384 0.317
O -1.792 2.608 -1.854
H -0.821 0.704 1.389
F -1.374 -1.665 -0.819
H 3.771 2.158 0.167
C 0.274 -1.949 1.423
H -2.034 2.339 0.108
C 1.891 -0.768 -0.195
H 2.004 1.079 -1.325
H 3.385 0.921 1.374
C -2.948 0.686 -0.921
N -0.537 1.048 -0.663
H -3.894 1.221 -0.994
C 2.607 0.529 -0.601
H 3.523 0.243 -1.124
H 0.537 -2.757 0.742
H -1.570 -1.372 2.446
H -1.764 -2.804 1.427
C -0.526 0.150 0.481
H 1.043 -2.476 -1.265
H -2.789 0.151 -1.859
H -3.717 -1.088 0.074
H 0.155 1.771 -0.499
O 1.838 2.228 0.901
H 0.751 -0.918 -2.023
H -1.473 2.102 -2.607
C 2.992 1.476 0.516
H -3.207 0.194 1.174
C -1.258 -1.844 1.512
C -1.594 -0.927 0.357